Computed positions (Å) and forces (eV/Å, ±0.009), distorted molecules. Atoms in the order of the SMILES, hydrogens last

## CO/C(COC(C)=O)=N/CS

Energy above the relaxed shape: 3.069 eV

atom x y z Fx Fy Fz
C1 -1.614 1.539 1.664 1.946 2.126 2.225
O2 -1.467 0.745 0.576 -0.326 -1.705 -0.643
C3 -0.300 0.836 -0.063 -0.219 -2.412 0.122
C4 -0.388 -0.319 -1.179 4.620 8.235 -4.796
O5 -0.752 -1.522 -0.960 -0.076 -4.824 3.198
C6 0.193 -2.143 0.015 -6.170 -1.672 -2.699
C7 -0.392 -3.423 0.439 0.487 -1.418 -0.572
O8 1.112 -1.591 0.376 4.725 2.596 1.633
N9 0.641 1.590 0.370 -1.236 -0.730 -1.917
C10 1.811 1.600 -0.505 2.295 2.431 4.163
S11 1.659 2.401 -2.077 2.420 -8.736 -3.372
H12 -0.835 1.424 2.478 -0.144 0.002 -1.299
H13 -2.475 1.346 2.223 -1.893 -0.433 -0.033
H14 -1.560 2.556 1.290 -0.179 0.433 0.602
H15 0.687 -0.230 -1.744 -1.863 -0.554 1.502
H16 -0.938 0.166 -2.042 -0.250 -0.700 1.141
H17 -1.113 -3.255 1.232 -0.302 -0.012 -0.262
H18 0.413 -4.023 0.844 0.118 -0.080 0.255
H19 -0.776 -3.987 -0.436 -0.235 0.603 0.741
H20 2.527 2.254 0.190 -0.989 -1.124 -1.843
H21 2.348 0.648 -0.494 -0.392 -0.081 -0.871
H22 1.347 3.468 -1.815 -2.338 8.056 2.725

## C[Si](C)(C)/C=C\C=C/c1ccc(Cl)cc1

Energy above the relaxed shape: 5.321 eV

atom x y z Fx Fy Fz
C1 -3.775 -0.061 -0.048 -1.354 3.092 4.548
Si2 -2.669 0.251 1.405 1.618 -0.410 1.258
C3 -3.453 -0.411 2.941 -0.013 0.551 2.790
C4 -2.249 2.048 1.751 3.435 -2.872 -1.293
C5 -1.027 -0.717 1.364 1.827 0.560 -3.541
C6 -0.013 -0.623 0.329 -7.697 2.969 3.276
C7 -0.192 0.333 -0.697 8.349 -2.952 -1.003
C8 0.872 0.503 -1.620 -9.797 2.650 1.202
C9 2.081 0.134 -1.688 12.853 -4.942 3.249
C10 2.834 -0.363 -2.824 -11.349 5.114 -0.835
C11 4.000 -0.711 -3.006 10.415 -4.276 2.590
C12 4.784 -0.931 -1.764 -3.842 3.050 0.276
Cl13 6.343 -1.407 -1.791 2.345 -0.948 -0.115
C14 4.201 -0.403 -0.532 4.206 -2.656 0.355
C15 2.937 0.055 -0.473 -1.934 -0.509 -3.865
H16 -3.916 -1.024 -0.244 -0.852 -3.997 -0.577
H17 -3.408 0.391 -0.848 1.481 2.067 -3.723
H18 -4.707 0.481 0.271 0.496 -0.750 -0.594
H19 -4.424 0.091 3.245 0.802 -0.759 -0.688
H20 -3.593 -1.506 2.800 -0.060 0.651 0.562
H21 -2.789 -0.173 3.932 -1.204 -0.897 -2.482
H22 -3.099 2.542 1.717 -3.929 2.782 0.462
H23 -1.674 2.379 0.896 0.348 0.303 -0.210
H24 -1.630 2.174 2.626 -0.219 0.035 0.313
H25 -0.877 -1.493 2.067 0.189 -0.688 0.874
H26 0.809 -1.150 0.348 4.081 -2.817 0.181
H27 -0.995 0.787 -0.947 -5.497 2.888 -1.016
H28 0.712 1.129 -2.432 -1.506 1.184 -1.726
H29 2.253 -0.175 -3.727 -0.184 -0.412 -0.246
H30 4.470 -1.072 -3.910 -0.301 0.308 -0.234
H31 4.861 -0.585 0.454 -1.649 0.674 -2.332
H32 2.498 0.219 0.427 -1.059 1.009 2.544

## N/C=C/C1CC1

Energy above the relaxed shape: 0.261 eV

atom x y z Fx Fy Fz
N1 -1.274 -0.441 -2.473 0.075 -0.699 -1.567
C2 -0.860 -0.015 -1.227 -0.844 1.189 -1.021
C3 -0.311 -0.777 -0.332 1.259 0.183 3.411
C4 0.019 -0.282 1.082 -0.472 -0.735 -0.574
C5 1.460 0.014 1.441 -2.402 0.969 -0.243
C6 0.431 1.137 1.357 0.158 -0.874 -1.329
H7 -0.865 -1.328 -2.795 -0.319 0.689 0.496
H8 -1.151 0.243 -3.207 -0.113 -0.013 0.172
H9 -1.136 1.010 -0.998 0.137 -0.092 -0.017
H10 -0.070 -1.799 -0.496 0.109 -0.735 -0.388
H11 -0.587 -0.769 1.861 0.431 0.269 -0.311
H12 2.148 -0.056 0.664 1.105 -0.058 -1.006
H13 1.751 -0.219 2.403 0.803 -0.616 1.630
H14 0.040 1.616 2.212 -0.056 0.268 0.880
H15 0.477 1.760 0.484 0.126 0.255 -0.134

## CC#Cc1cc(C2CCC2)no1

Energy above the relaxed shape: 8.057 eV

atom x y z Fx Fy Fz
C1 4.251 2.898 2.432 -22.633 0.840 3.733
C2 3.086 2.055 1.637 4.185 1.979 2.499
C3 2.430 1.406 0.886 -1.778 -1.194 -2.144
C4 1.573 0.619 -0.008 -1.717 2.610 6.479
C5 0.315 0.222 0.347 -0.085 -3.391 -4.699
C6 0.103 -0.806 -0.855 0.109 1.930 -0.467
C7 -1.245 -1.410 -1.341 -0.002 -0.696 -1.752
C8 -2.641 -0.331 -1.610 3.569 -2.417 6.871
C9 -3.272 -1.772 -0.696 -8.354 3.367 -5.796
C10 -2.068 -2.311 -0.347 6.692 2.470 3.636
N11 1.177 -0.858 -1.698 -1.764 1.625 3.330
O12 2.097 0.142 -1.015 1.889 -3.147 -5.111
H13 4.958 2.485 2.555 16.178 -9.994 3.321
H14 3.575 3.276 3.378 2.423 -1.079 -1.850
H15 4.289 3.613 1.892 1.143 9.236 -6.600
H16 -0.438 0.469 1.055 0.143 0.280 0.513
H17 -1.086 -2.104 -2.244 0.071 1.552 0.876
H18 -2.397 0.498 -0.721 -0.989 -1.801 -2.659
H19 -2.871 0.063 -2.569 -0.350 -0.099 -0.654
H20 -4.201 -1.387 -0.044 2.335 -1.517 -1.080
H21 -3.661 -2.372 -1.659 0.080 1.129 2.219
H22 -1.732 -3.328 -0.323 -0.647 -0.668 -0.182
H23 -1.722 -1.829 0.627 -0.497 -1.015 -0.485